## Conformers (calculated, isolated molecules, atoms numbered as in the SMILES, hydrogens last, ±0.1 kcal/mol)

### O[C@@H](c1cc([C@H](Br)OC(F)(F)F)ncc1Cl)[C@@H]1CCCN1

{"conformer": "1", "shape": "H22-O1-C2-C3 -163°; O1-C2-C3-C4 45°; C4-C5-C6-Br7 88°; C5-C6-O8-C9 -146°; C6-O8-C9-F10 -59°; hydrogen bond O1-H···N21 2.13 Å", "relative_energy_kcal_per_mol": 0.00}
{"conformer": "2", "shape": "H22-O1-C2-C3 -157°; O1-C2-C3-C4 40°; C4-C5-C6-Br7 94°; C5-C6-O8-C9 -145°; C6-O8-C9-F10 -179°; hydrogen bond O1-H···N21 2.06 Å", "relative_energy_kcal_per_mol": 0.01}
{"conformer": "3", "shape": "H22-O1-C2-C3 -154°; O1-C2-C3-C4 37°; C4-C5-C6-Br7 93°; C5-C6-O8-C9 -144°; C6-O8-C9-F10 61°; hydrogen bond O1-H···N21 2.18 Å", "relative_energy_kcal_per_mol": 1.96}

### O[C@@H](c1cc([C@H](Br)OC(F)(F)F)ncc1Cl)[C@H]1CCCN1

{"conformer": "1", "shape": "H22-O1-C2-C3 -165°; O1-C2-C3-C4 17°; C4-C5-C6-Br7 86°; C5-C6-O8-C9 -149°; C6-O8-C9-F10 58°; hydrogen bond O1-H···N21 2.14 Å", "relative_energy_kcal_per_mol": 0.00}
{"conformer": "2", "shape": "H22-O1-C2-C3 -84°; O1-C2-C3-C4 41°; C4-C5-C6-Br7 84°; C5-C6-O8-C9 -147°; C6-O8-C9-F10 -60°; hydrogen bond O1-H···N21 2.10 Å", "relative_energy_kcal_per_mol": 1.61}
{"conformer": "3", "shape": "H22-O1-C2-C3 -165°; O1-C2-C3-C4 18°; C4-C5-C6-Br7 35°; C5-C6-O8-C9 43°; C6-O8-C9-F10 48°; hydrogen bond O1-H···N21 2.14 Å", "relative_energy_kcal_per_mol": 3.30}
{"conformer": "4", "shape": "H22-O1-C2-C3 -97°; O1-C2-C3-C4 32°; C4-C5-C6-Br7 89°; C5-C6-O8-C9 -145°; C6-O8-C9-F10 -179°; hydrogen bond O1-H···N21 2.17 Å", "relative_energy_kcal_per_mol": 3.60}
{"conformer": "5", "shape": "H22-O1-C2-C3 78°; O1-C2-C3-C4 21°; C4-C5-C6-Br7 84°; C5-C6-O8-C9 -147°; C6-O8-C9-F10 -61°", "relative_energy_kcal_per_mol": 3.78}

### O[C@@H](c1cc(CSc2ncccn2)ccn1)c1ncns1

{"conformer": "1", "shape": "H22-O1-C2-C3 6°; O1-C2-C3-C4 173°; C4-C5-C6-S7 -1°; C5-C6-S7-C8 -70°; C6-S7-C8-N9 179°; hydrogen bond O1-H···N16 1.91 Å", "relative_energy_kcal_per_mol": 0.00}
{"conformer": "2", "shape": "H22-O1-C2-C3 2°; O1-C2-C3-C4 179°; C4-C5-C6-S7 114°; C5-C6-S7-C8 -77°; C6-S7-C8-N9 175°; hydrogen bond O1-H···N16 1.91 Å", "relative_energy_kcal_per_mol": 0.70}
{"conformer": "3", "shape": "H22-O1-C2-C3 0°; O1-C2-C3-C4 -178°; C4-C5-C6-S7 120°; C5-C6-S7-C8 -72°; C6-S7-C8-N9 172°; hydrogen bond O1-H···N16 1.91 Å", "relative_energy_kcal_per_mol": 0.75}
{"conformer": "4", "shape": "H22-O1-C2-C3 -4°; O1-C2-C3-C4 -175°; C4-C5-C6-S7 65°; C5-C6-S7-C8 75°; C6-S7-C8-N9 -174°; hydrogen bond O1-H···N16 1.92 Å", "relative_energy_kcal_per_mol": 1.11}
{"conformer": "5", "shape": "H22-O1-C2-C3 1°; O1-C2-C3-C4 180°; C4-C5-C6-S7 164°; C5-C6-S7-C8 83°; C6-S7-C8-N9 179°; hydrogen bond O1-H···N16 1.91 Å", "relative_energy_kcal_per_mol": 1.75}

### O[C@@H](c1cc(Oc2ncco2)cnn1)[C@@H]1CCN[C@H]2CS[C@@H]12

{"conformer": "1", "shape": "H23-O1-C2-C3 -9°; O1-C2-C3-C4 -168°; C4-C5-O6-C7 0°; C5-O6-C7-N8 3°; O1-C2-C15-C16 59°; hydrogen bond O1-H···N14 1.95 Å", "relative_energy_kcal_per_mol": 0.00}
{"conformer": "2", "shape": "H23-O1-C2-C3 -130°; O1-C2-C3-C4 17°; C4-C5-O6-C7 37°; C5-O6-C7-N8 10°; O1-C2-C15-C16 63°; hydrogen bond O1-H···N18 1.82 Å", "relative_energy_kcal_per_mol": 2.85}
{"conformer": "3", "shape": "H23-O1-C2-C3 -44°; O1-C2-C3-C4 -141°; C4-C5-O6-C7 -9°; C5-O6-C7-N8 1°; O1-C2-C15-C16 170°", "relative_energy_kcal_per_mol": 3.12}
{"conformer": "4", "shape": "H23-O1-C2-C3 67°; O1-C2-C3-C4 27°; C4-C5-O6-C7 2°; C5-O6-C7-N8 -8°; O1-C2-C15-C16 64°; C2 on C15 equatorial; C20 on C19 axial; S21 on C22 axial", "relative_energy_kcal_per_mol": 3.41}
{"conformer": "5", "shape": "H23-O1-C2-C3 -26°; O1-C2-C3-C4 -150°; C4-C5-O6-C7 -152°; C5-O6-C7-N8 12°; O1-C2-C15-C16 -64°; C2 on C15 equatorial; C20 on C19 axial; S21 on C22 equatorial; hydrogen bond O1-H···N14 2.05 Å", "relative_energy_kcal_per_mol": 4.30}

### O[C@@H](c1cc(Oc2ncco2)cnn1)[C@@H]1CCN[C@H]2CS[C@H]12

{"conformer": "1", "shape": "H23-O1-C2-C3 174°; O1-C2-C3-C4 30°; C4-C5-O6-C7 161°; C5-O6-C7-N8 -4°; O1-C2-C15-C16 -179°; C2 on C15 axial; C20 on C19 equatorial; S21 on C22 equatorial", "relative_energy_kcal_per_mol": 0.00}
{"conformer": "2", "shape": "H23-O1-C2-C3 176°; O1-C2-C3-C4 30°; C4-C5-O6-C7 7°; C5-O6-C7-N8 -105°; O1-C2-C15-C16 179°; C2 on C15 axial; C20 on C19 equatorial; S21 on C22 equatorial", "relative_energy_kcal_per_mol": 0.86}
{"conformer": "3", "shape": "H23-O1-C2-C3 175°; O1-C2-C3-C4 32°; C4-C5-O6-C7 160°; C5-O6-C7-N8 123°; O1-C2-C15-C16 -180°; C2 on C15 axial; C20 on C19 equatorial; S21 on C22 equatorial", "relative_energy_kcal_per_mol": 1.55}
{"conformer": "4", "shape": "H23-O1-C2-C3 12°; O1-C2-C3-C4 171°; C4-C5-O6-C7 150°; C5-O6-C7-N8 -8°; O1-C2-C15-C16 52°; C2 on C15 axial; C20 on C19 equatorial; S21 on C22 equatorial; hydrogen bond O1-H···N14 1.92 Å", "relative_energy_kcal_per_mol": 1.76}
{"conformer": "5", "shape": "H23-O1-C2-C3 10°; O1-C2-C3-C4 173°; C4-C5-O6-C7 -163°; C5-O6-C7-N8 10°; O1-C2-C15-C16 53°; C2 on C15 axial; C20 on C19 equatorial; S21 on C22 equatorial; hydrogen bond O1-H···N14 1.92 Å", "relative_energy_kcal_per_mol": 1.81}

### O[C@@H](c1cc(Oc2ncco2)cnn1)[C@H]1CCN[C@@H]2CS[C@@H]12

{"conformer": "1", "shape": "H23-O1-C2-C3 -41°; O1-C2-C3-C4 -132°; C4-C5-O6-C7 -152°; C5-O6-C7-N8 10°; O1-C2-C15-C16 45°; C2 on C15 axial; C20 on C19 equatorial; S21 on C22 equatorial; hydrogen bond O1-H···N14 2.18 Å", "relative_energy_kcal_per_mol": 0.00}
{"conformer": "2", "shape": "H23-O1-C2-C3 162°; O1-C2-C3-C4 18°; C4-C5-O6-C7 26°; C5-O6-C7-N8 15°; O1-C2-C15-C16 -73°; C2 on C15 axial; C20 on C19 equatorial; S21 on C22 equatorial", "relative_energy_kcal_per_mol": 0.31}
{"conformer": "3", "shape": "H23-O1-C2-C3 168°; O1-C2-C3-C4 15°; C4-C5-O6-C7 35°; C5-O6-C7-N8 14°; O1-C2-C15-C16 -63°", "relative_energy_kcal_per_mol": 1.22}
{"conformer": "4", "shape": "H23-O1-C2-C3 168°; O1-C2-C3-C4 4°; C4-C5-O6-C7 -178°; C5-O6-C7-N8 -1°; O1-C2-C15-C16 -63°", "relative_energy_kcal_per_mol": 1.81}
{"conformer": "5", "shape": "H23-O1-C2-C3 167°; O1-C2-C3-C4 3°; C4-C5-O6-C7 -163°; C5-O6-C7-N8 8°; O1-C2-C15-C16 -63°", "relative_energy_kcal_per_mol": 1.84}